## Bond dissociation enthalpies (computed, gas phase, 298.15 K, from a machine-learned potential, ±0.02 eV)

### NCC1CC(CO)OC1=O

bond: radicals formed; bond dissociation enthalpy (eV)
C-C: [CH2]N + O=C1[CH]CC(CO)O1; 3.402
C-C: NCC1C[CH]OC1=O + [CH2]O; 3.778
C-N: [NH2] + [CH2]C1CC(CO)OC1=O; 3.789
C-H: NC[C]1CC(CO)OC1=O + [H]; 4.015
C-H: N[CH]C1CC(CO)OC1=O + [H]; 4.019
C-O: [CH2]C1CC(CN)C(=O)O1 + [OH]; 4.154
C-H: NCC1CC([CH]O)OC1=O + [H]; 4.158
C-H: NCC1C[C](CO)OC1=O + [H]; 4.235
C-H: NCC1[CH]C(CO)OC1=O + [H]; 4.307
N-H: [NH]CC1CC(CO)OC1=O + [H]; 4.367
O-H: NCC1CC(C[O])OC1=O + [H]; 4.629

### NCC1CC(Cl)OC1=O

C-C: [CH2]N + O=C1[CH]CC(Cl)O1; 3.486
C-Cl: NCC1C[CH]OC1=O + [Cl]; 3.641
C-N: [NH2] + [CH2]C1CC(Cl)OC1=O; 3.828
C-H: N[CH]C1CC(Cl)OC1=O + [H]; 4.000
C-H: NC[C]1CC(Cl)OC1=O + [H]; 4.081
C-H: NCC1C[C](Cl)OC1=O + [H]; 4.254
C-H: NCC1[CH]C(Cl)OC1=O + [H]; 4.368
N-H: [NH]CC1CC(Cl)OC1=O + [H]; 4.437

### NCC1CC(F)OC1=O

C-C: [CH2]N + O=C1[CH]CC(F)O1; 3.478
C-N: [NH2] + [CH2]C1CC(F)OC1=O; 3.832
C-H: N[CH]C1CC(F)OC1=O + [H]; 3.999
C-H: NC[C]1CC(F)OC1=O + [H]; 4.097
N-H: [NH]CC1CC(F)OC1=O + [H]; 4.380
C-H: NCC1[CH]C(F)OC1=O + [H]; 4.447
C-H: NCC1C[C](F)OC1=O + [H]; 4.458
C-F: NCC1C[CH]OC1=O + [F]; 5.131

### NCC1CC(N)C(=O)O1

C-H: NCC1C[C](N)C(=O)O1 + [H]; 3.500
C-N: NCC1C[CH]C(=O)O1 + [NH2]; 3.521
C-C: [CH2]N + NC1C[CH]OC1=O; 3.634
C-N: [NH2] + [CH2]C1CC(N)C(=O)O1; 3.817
C-H: N[CH]C1CC(N)C(=O)O1 + [H]; 3.997
C-H: NC[C]1CC(N)C(=O)O1 + [H]; 4.228
N-H: [NH]C1CC(CN)OC1=O + [H]; 4.360
C-H: NCC1[CH]C(N)C(=O)O1 + [H]; 4.362
N-H: [NH]CC1CC(N)C(=O)O1 + [H]; 4.392